**Conformers of CC[C@@H]1C[C@H](C(C)(C)C)C(=O)O1, calculated (isolated molecules, atoms numbered as in the SMILES, hydrogens last, from a machine-learned potential, ±0.1 kcal/mol)**

conformer: shape | relative energy (kcal/mol)
- 1: C1-C2-C3-C4 180°; C4-C5-C6-C7 170° | 0.00
- 2: C1-C2-C3-C4 -65°; C4-C5-C6-C7 -69° | 0.21
- 3: C1-C2-C3-C4 61°; C4-C5-C6-C7 -69° | 0.68